Proton affinities of COC(=O)COCN(C)C (calculated, gas phase, 298.15 K, ±0.02 eV):

ion formed: atom | proton affinity (eV)
- COC(=O)COC[NH+](C)C: N | 10.279